## Effects of one substituent (computed, isolated molecules, 298.15 K, machine-learned potential, ±2 kJ/mol)

### Bond dissociation enthalpy

substituent      molecule                        product                                  bond dissociation enthalpy (kJ/mol)
nitro            CC(=O)NCNC(=O)C(N)[N+](=O)[O-]  CC(=O)NCNC(=O)C([NH])[N+](=O)[O-] + [H]  435.3
acetamido        CC(=O)NCNC(=O)C(N)NC(C)=O       CC(=O)NCNC(=O)C([NH])NC(C)=O + [H]       443.3
carboxy          CC(=O)NCNC(=O)C(N)C(=O)O        CC(=O)NCNC(=O)C([NH])C(=O)O + [H]        424.9
trifluoromethyl  CC(=O)NCNC(=O)C(N)C(F)(F)F      CC(=O)NCNC(=O)C([NH])C(F)(F)F + [H]      431.8
phenoxy          CC(=O)NCNC(=O)C(N)Oc1ccccc1     CC(=O)NCNC(=O)C([NH])Oc1ccccc1 + [H]     423.6
methoxycarbonyl  COC(=O)C(N)C(=O)NCNC(C)=O       COC(=O)C([NH])C(=O)NCNC(C)=O + [H]       428.3
chloro           CC(=O)NCNC(=O)C(N)Cl            CC(=O)NCNC(=O)C([NH])Cl + [H]            441.6
mercapto         CC(=O)NCNC(=O)C(N)S             CC(=O)NCNC(=O)C([NH])S + [H]             428.6
benzyl           CC(=O)NCNC(=O)C(N)Cc1ccccc1     CC(=O)NCNC(=O)C([NH])Cc1ccccc1 + [H]     417.3
hydroxymethyl    CC(=O)NCNC(=O)C(N)CO            CC(=O)NCNC(=O)C([NH])CO + [H]            428.6
methyl           CC(=O)NCNC(=O)C(C)N             CC(=O)NCNC(=O)C(C)[NH] + [H]             422.1
methoxy          COC(N)C(=O)NCNC(C)=O            COC([NH])C(=O)NCNC(C)=O + [H]            422.3
isopropyl        CC(=O)NCNC(=O)C(N)C(C)C         CC(=O)NCNC(=O)C([NH])C(C)C + [H]         421.8
vinyl            C=CC(N)C(=O)NCNC(C)=O           C=CC([NH])C(=O)NCNC(C)=O + [H]           424.2
fluoro           CC(=O)NCNC(=O)C(N)F             CC(=O)NCNC(=O)C([NH])F + [H]             427.9
ethyl            CCC(N)C(=O)NCNC(C)=O            CCC([NH])C(=O)NCNC(C)=O + [H]            420.4
bromo            CC(=O)NCNC(=O)C(N)Br            CC(=O)NCNC(=O)C([NH])Br + [H]            433.4
phenyl           CC(=O)NCNC(=O)C(N)c1ccccc1      CC(=O)NCNC(=O)C([NH])c1ccccc1 + [H]      421.3
carbamoyl        CC(=O)NCNC(=O)C(N)C(N)=O        CC(=O)NCNC(=O)C([NH])C(N)=O + [H]        424.8
acetyl           CC(=O)NCNC(=O)C(N)C(C)=O        CC(=O)NCNC(=O)C([NH])C(C)=O + [H]        428.8
cyclopropyl      CC(=O)NCNC(=O)C(N)C1CC1         CC(=O)NCNC(=O)C([NH])C1CC1 + [H]         424.7
aminomethyl      CC(=O)NCNC(=O)C(N)CN            CC(=O)NCNC(=O)C([NH])CN + [H]            420.8
acetoxy          CC(=O)NCNC(=O)C(N)OC(C)=O       CC(=O)NCNC(=O)C([NH])OC(C)=O + [H]       436.4
H                CC(=O)NCNC(=O)CN                CC(=O)NCNC(=O)C[NH] + [H]                418.6
tert-butyl       CC(=O)NCNC(=O)C(N)C(C)(C)C      CC(=O)NCNC(=O)C([NH])C(C)(C)C + [H]      419.8
formyl           CC(=O)NCNC(=O)C(N)C=O           CC(=O)NCNC(=O)C([NH])C=O + [H]           427.9
hydroxy          CC(=O)NCNC(=O)C(N)O             CC(=O)NCNC(=O)C([NH])O + [H]             429.5
cyano            CC(=O)NCNC(=O)C(N)C#N           CC(=O)NCNC(=O)C([NH])C#N + [H]           430.4
methylsulfonyl   CC(=O)NCNC(=O)C(N)S(C)(=O)=O    CC(=O)NCNC(=O)C([NH])S(C)(=O)=O + [H]    429.3
amino            CC(=O)NCNC(=O)C(N)N             CC(=O)NCNC(=O)C([NH])N + [H]             421.7
dimethylamino    CC(=O)NCNC(=O)C(N)N(C)C         CC(=O)NCNC(=O)C([NH])N(C)C + [H]         424.8
ethynyl          C#CC(N)C(=O)NCNC(C)=O           C#CC([NH])C(=O)NCNC(C)=O + [H]           425.4
methylthio       CSC(N)C(=O)NCNC(C)=O            CSC([NH])C(=O)NCNC(C)=O + [H]            415.5

### Deprotonation enthalpy

substituent    molecule                              product                                   deprotonation enthalpy (kJ/mol)
4-pyridyl      O=[N+]([O-])CBc1ccncc1                O=[N+]([O-])[CH-]Bc1ccncc1                1346.6
methoxymethyl  COCBC[N+](=O)[O-]                     COCB[CH-][N+](=O)[O-]                     1378.3
propynyl       CC#CBC[N+](=O)[O-]                    CC#CB[CH-][N+](=O)[O-]                    1380.4
dimethylamino  CN(C)BC[N+](=O)[O-]                   CN(C)B[CH-][N+](=O)[O-]                   1453.2
4-nitrophenyl  O=[N+]([O-])CBc1ccc([N+](=O)[O-])cc1  O=[N+]([O-])[CH-]Bc1ccc([N+](=O)[O-])cc1  1331.2
H              BC[N+](=O)[O-]                        B[CH-][N+](=O)[O-]                        1372.0